Isomers of C4H9NO4S2 (calculated, isolated molecules, 298.15 K, machine-learned potential, ±0.5 kcal/mol)

isomer: enthalpy above the lowest of these (kcal/mol)
CS(=O)(=O)COC(=O)[C@H](N)S: 14.3
COC(=O)CS(=O)(=O)NCS: 9.8
CC(=O)OCS(=O)(=O)NCS: 9.6
CC(=O)OCNS(=O)(=O)CS: 3.4
CSCNS(=O)(=O)CC(=O)O: 0.7
CSCS(=O)(=O)NCC(=O)O: 0.0